Computed deprotonation enthalpies (gas phase, 298.15 K, ±2 kJ/mol)

C#CC(O)C(=O)OC:

ion formed	atom	deprotonation enthalpy (kJ/mol)
C#C[C-](O)C(=O)OC	C	1476
C#CC([O-])C(=O)OC	O	1518
[C-]#CC(O)C(=O)OC	C	1541

C#CC(O)C(=O)OCC:

ion formed	atom	deprotonation enthalpy (kJ/mol)
C#C[C-](O)C(=O)OCC	C	1488
C#CC([O-])C(=O)OCC	O	1513
[C-]#CC(O)C(=O)OCC	C	1541

C#CC(O)C(=O)OCN:

ion formed	atom	deprotonation enthalpy (kJ/mol)
C#C[C-](O)C(=O)OCN	C	1471
C#CC([O-])C(=O)OCN	O	1486
[C-]#CC(O)C(=O)OCN	C	1539

C=CC(O)C(=O)OCC:

ion formed	atom	deprotonation enthalpy (kJ/mol)
C=C[C-](O)C(=O)OCC	C	1482
C=CC([O-])C(=O)OCC	O	1537

C=CC(O)C(=O)OCF:

ion formed	atom	deprotonation enthalpy (kJ/mol)
C=C[C-](O)C(=O)OCF	C	1446
C=CC([O-])C(=O)OCF	O	1503